## Computed bond dissociation enthalpy by substituent (gas phase, 298.15 K, from a machine-learned potential, ±0.02 eV)

| substituent | molecule | product | bond dissociation enthalpy (eV) |
| --- | --- | --- | --- |
| aminomethyl | CP(C)(=O)CC(O)CCN | CP(C)(=O)C[CH]CCN + [OH] | 4.120 |
| bromo | CP(C)(=O)CC(O)CBr | CP(C)(=O)C[CH]CBr + [OH] | 4.126 |
| carboxy | CP(C)(=O)CC(O)CC(=O)O | CP(C)(=O)C[CH]CC(=O)O + [OH] | 4.141 |
| trifluoromethyl | CP(C)(=O)CC(O)CC(F)(F)F | CP(C)(=O)C[CH]CC(F)(F)F + [OH] | 4.201 |
| H | CC(O)CP(C)(C)=O | C[CH]CP(C)(C)=O + [OH] | 4.239 |
| vinyl | C=CCC(O)CP(C)(C)=O | C=CC[CH]CP(C)(C)=O + [OH] | 4.241 |
| methoxycarbonyl | COC(=O)CC(O)CP(C)(C)=O | COC(=O)C[CH]CP(C)(C)=O + [OH] | 4.275 |
| methoxy | COCC(O)CP(C)(C)=O | COC[CH]CP(C)(C)=O + [OH] | 4.287 |